Computed conformers (gas phase, atoms numbered as in the SMILES, hydrogens last, ±0.4 kJ/mol)

Nc1nnc(OC=O)c([C@@H](NO)NCBr)c1F:

conformer  shape                                                                                            ΔE (kJ/mol)
1          H18-N1-C2-N3 -157°; N4-C5-O6-C7 41°; C5-O6-C7-O8 -175°; C5-C9-C10-N11 -60°; C9-C10-N11-O12 180°  0.00
2          H18-N1-C2-N3 157°; N4-C5-O6-C7 -32°; C5-O6-C7-O8 174°; C5-C9-C10-N11 -66°; C9-C10-N11-O12 -152°  11.83
3          H18-N1-C2-N3 17°; N4-C5-O6-C7 91°; C5-O6-C7-O8 2°; C5-C9-C10-N11 -87°; C9-C10-N11-O12 80°        15.95
4          H18-N1-C2-N3 18°; N4-C5-O6-C7 -93°; C5-O6-C7-O8 -5°; C5-C9-C10-N11 115°; C9-C10-N11-O12 -68°     20.74
5          H18-N1-C2-N3 155°; N4-C5-O6-C7 -34°; C5-O6-C7-O8 172°; C5-C9-C10-N11 86°; C9-C10-N11-O12 77°     24.38

Nc1nnc(S(=O)(=O)C2CC2)o1:

conformer  shape                                                    ΔE (kJ/mol)
1          H13-N1-C2-N3 -18°; N4-C5-S6-O7 -116°; C5-S6-C9-C10 -81°  0.00
2          H13-N1-C2-N3 -18°; N4-C5-S6-O7 21°; C5-S6-C9-C10 -143°   3.66

Nc1nnc(S(=O)(=O)c2nc[nH]n2)c2c(O)c(C(=O)O)nc(Cl)c12:

conformer  shape                                                                                                                                                                  ΔE (kJ/mol)
1          H25-N1-C2-N3 -8°; N4-C5-S6-O7 -107°; C5-S6-C9-N10 82°; C14-C15-O16-H29 180°; C15-C17-C18-O19 0°; hydrogen bond O16-H···O19 1.74 Å; hydrogen bond O20-H···N21 2.04 Å    0.00
2          H25-N1-C2-N3 6°; N4-C5-S6-O7 -111°; C5-S6-C9-N10 86°; C14-C15-O16-H29 -180°; C15-C17-C18-O19 0°; hydrogen bond O16-H···O19 1.74 Å; hydrogen bond O20-H···N21 2.03 Å    0.28
3          H25-N1-C2-N3 -177°; N4-C5-S6-O7 128°; C5-S6-C9-N10 26°; C14-C15-O16-H29 179°; C15-C17-C18-O19 -1°; hydrogen bond O16-H···O19 1.71 Å; hydrogen bond O20-H···N21 2.03 Å  5.62
4          H25-N1-C2-N3 5°; N4-C5-S6-O7 125°; C5-S6-C9-N10 24°; C14-C15-O16-H29 179°; C15-C17-C18-O19 0°; hydrogen bond O16-H···O19 1.71 Å; hydrogen bond O20-H···N21 2.02 Å      5.73
5          H25-N1-C2-N3 -172°; N4-C5-S6-O7 -109°; C5-S6-C9-N10 84°; C14-C15-O16-H29 179°; C15-C17-C18-O19 0°; hydrogen bond O16-H···O19 1.72 Å                                    11.11

Nc1nnc(S(N)(=O)=O)c(C(F)F)n1:

conformer  shape                                                                         ΔE (kJ/mol)
1          H15-N1-C2-N3 -10°; N4-C5-S6-N7 -29°; C5-S6-N7-H17 -68°; C5-C10-C11-F12 63°    0.00
2          H15-N1-C2-N3 -6°; N4-C5-S6-N7 95°; C5-S6-N7-H17 102°; C5-C10-C11-F12 58°      5.44
3          H15-N1-C2-N3 -10°; N4-C5-S6-N7 -43°; C5-S6-N7-H17 100°; C5-C10-C11-F12 -176°  8.06
4          H15-N1-C2-N3 7°; N4-C5-S6-N7 102°; C5-S6-N7-H17 -123°; C5-C10-C11-F12 42°     14.83

Nc1nnc2nnc(Br)c(C(=O)CCO)c2c1N:

conformer  shape                                                                                                                                                                         ΔE (kJ/mol)
1          H19-N1-C2-N3 -6°; C8-C10-C11-O12 -104°; C10-C11-C13-C14 -179°; C11-C13-C14-O15 64°; C13-C14-O15-H25 -70°; hydrogen bond O15-H···O12 2.30 Å; hydrogen bond N18-H···O12 2.10 Å  0.00
2          H19-N1-C2-N3 7°; C8-C10-C11-O12 90°; C10-C11-C13-C14 -165°; C11-C13-C14-O15 68°; C13-C14-O15-H25 -161°; hydrogen bond N18-H···O15 2.19 Å                                      3.15
3          H19-N1-C2-N3 -133°; C8-C10-C11-O12 105°; C10-C11-C13-C14 164°; C11-C13-C14-O15 65°; C13-C14-O15-H25 -68°; hydrogen bond O15-H···O12 2.17 Å; hydrogen bond N18-H···O12 2.15 Å  3.96
4          H19-N1-C2-N3 -133°; C8-C10-C11-O12 111°; C10-C11-C13-C14 -65°; C11-C13-C14-O15 -68°; C13-C14-O15-H25 73°; hydrogen bond N18-H···O12 2.04 Å                                    4.87
5          H19-N1-C2-N3 133°; C8-C10-C11-O12 108°; C10-C11-C13-C14 166°; C11-C13-C14-O15 174°; C13-C14-O15-H25 72°; hydrogen bond N18-H···O12 2.05 Å                                     8.40

Nc1nncc(C(=O)O)c1NC(=O)c1nn[nH]n1:

conformer  shape                                                                                                                                                                ΔE (kJ/mol)
1          H19-N1-C2-N3 140°; C5-C6-C7-O8 165°; C6-C7-O9-H22 178°; C6-C10-N11-C12 -141°; C10-N11-C12-O13 -3°; hydrogen bond N1-H···O13 1.88 Å; hydrogen bond N11-H···O8 1.94 Å  0.00
2          H19-N1-C2-N3 8°; C5-C6-C7-O8 164°; C6-C7-O9-H22 178°; C6-C10-N11-C12 -140°; C10-N11-C12-O13 -4°; hydrogen bond N1-H···O13 1.89 Å; hydrogen bond N11-H···O8 1.93 Å    4.19
3          H19-N1-C2-N3 -138°; C5-C6-C7-O8 20°; C6-C7-O9-H22 179°; C6-C10-N11-C12 137°; C10-N11-C12-O13 4°; hydrogen bond N1-H···O13 1.90 Å                                     9.36
4          H19-N1-C2-N3 138°; C5-C6-C7-O8 -20°; C6-C7-O9-H22 -179°; C6-C10-N11-C12 -136°; C10-N11-C12-O13 -4°; hydrogen bond N1-H···O13 1.91 Å                                  17.00
5          H19-N1-C2-N3 139°; C5-C6-C7-O8 137°; C6-C7-O9-H22 179°; C6-C10-N11-C12 -42°; C10-N11-C12-O13 -2°                                                                     25.89